Conformers, computed (gas phase, atoms numbered as in the SMILES, hydrogens last, ±0.1 kcal/mol):

**Fc1ccc([C@@H](Cl)CCCCl)cc1**

conformer: shape, energy above the lowest (kcal/mol)
1: C4-C5-C6-Cl7 121°; C5-C6-C8-C9 180°; C6-C8-C9-C10 -51°; C8-C9-C10-Cl11 -56°, 0.00
2: C4-C5-C6-Cl7 120°; C5-C6-C8-C9 174°; C6-C8-C9-C10 178°; C8-C9-C10-Cl11 64°, 0.56
3: C4-C5-C6-Cl7 112°; C5-C6-C8-C9 56°; C6-C8-C9-C10 54°; C8-C9-C10-Cl11 56°, 0.70
4: C4-C5-C6-Cl7 120°; C5-C6-C8-C9 60°; C6-C8-C9-C10 179°; C8-C9-C10-Cl11 -65°, 0.71
5: C4-C5-C6-Cl7 -67°; C5-C6-C8-C9 61°; C6-C8-C9-C10 178°; C8-C9-C10-Cl11 65°, 0.73

**Fc1ccc(CC[C@@H](Cl)C2CC2)cc1**

1: C4-C5-C6-C7 75°; C5-C6-C7-C8 58°; C6-C7-C8-Cl9 62°; C7-C8-C10-C11 157°, 0.00
2: C4-C5-C6-C7 76°; C5-C6-C7-C8 59°; C6-C7-C8-Cl9 62°; C7-C8-C10-C11 -155°, 1.23
3: C4-C5-C6-C7 78°; C5-C6-C7-C8 -178°; C6-C7-C8-Cl9 64°; C7-C8-C10-C11 158°, 1.27
4: C4-C5-C6-C7 -54°; C5-C6-C7-C8 -64°; C6-C7-C8-Cl9 173°; C7-C8-C10-C11 97°, 1.52
5: C4-C5-C6-C7 90°; C5-C6-C7-C8 -178°; C6-C7-C8-Cl9 173°; C7-C8-C10-C11 93°, 1.92